Bond dissociation enthalpy by substituent (computed, gas phase, 298.15 K, ±0.5 kcal/mol)

| substituent | molecule | product | bond dissociation enthalpy (kcal/mol) |
| --- | --- | --- | --- |
| tert-butyl | CC(C)(C)CSCF | CC(C)(C)C[S] + [CH2]F | 74.3 |
| dimethylamino | CN(C)CSCF | CN(C)C[S] + [CH2]F | 74.6 |
| H | CSCF | C[S] + [CH2]F | 74.7 |
| fluoro | FCSCF | [CH2]F + FC[S] | 75.1 |
| ethyl | CCCSCF | CCC[S] + [CH2]F | 75.2 |
| carbamoyl | NC(=O)CSCF | NC(=O)C[S] + [CH2]F | 75.2 |
| methyl | CCSCF | CC[S] + [CH2]F | 75.2 |
| isopropyl | CC(C)CSCF | CC(C)C[S] + [CH2]F | 75.2 |
| acetoxy | CC(=O)OCSCF | CC(=O)OC[S] + [CH2]F | 75.2 |
| aminomethyl | NCCSCF | NCC[S] + [CH2]F | 75.3 |
| propargyl | C#CCCSCF | C#CCC[S] + [CH2]F | 75.6 |
| hydroxy | OCSCF | OC[S] + [CH2]F | 75.7 |
| methoxy | COCSCF | COC[S] + [CH2]F | 75.8 |
| cyclopropyl | FCSCC1CC1 | [CH2]F + [S]CC1CC1 | 75.8 |
| trifluoromethyl | FCSCC(F)(F)F | [CH2]F + FC(F)(F)C[S] | 75.8 |
| benzyl | FCSCCc1ccccc1 | [CH2]F + [S]CCc1ccccc1 | 75.9 |
| hydroxymethyl | OCCSCF | OCC[S] + [CH2]F | 75.9 |
| mercapto | FCSCS | [CH2]F + [S]CS | 75.9 |
| methylthio | CSCSCF | CSC[S] + [CH2]F | 75.9 |
| amino | NCSCF | NC[S] + [CH2]F | 75.9 |
| formyl | O=CCSCF | O=CC[S] + [CH2]F | 76.0 |
| acetamido | CC(=O)NCSCF | CC(=O)NC[S] + [CH2]F | 76.4 |
| chloro | FCSCCl | [CH2]F + [S]CCl | 76.4 |
| acetyl | CC(=O)CSCF | CC(=O)C[S] + [CH2]F | 76.5 |
| nitro | O=[N+]([O-])CSCF | O=[N+]([O-])C[S] + [CH2]F | 76.6 |
| bromo | FCSCBr | [CH2]F + [S]CBr | 76.6 |
| carboxy | O=C(O)CSCF | O=C(O)C[S] + [CH2]F | 76.7 |
| methoxycarbonyl | COC(=O)CSCF | COC(=O)C[S] + [CH2]F | 76.7 |
| ethynyl | C#CCSCF | C#CC[S] + [CH2]F | 76.9 |
| vinyl | C=CCSCF | C=CC[S] + [CH2]F | 77.0 |
| cyano | N#CCSCF | N#CC[S] + [CH2]F | 77.1 |
| phenyl | FCSCc1ccccc1 | [CH2]F + [S]Cc1ccccc1 | 77.2 |
| methylsulfonyl | CS(=O)(=O)CSCF | CS(=O)(=O)C[S] + [CH2]F | 77.5 |

| substituent | molecule | product | bond dissociation enthalpy (kcal/mol) |
| --- | --- | --- | --- |
| carbamoyl | NC(=O)c1ccc(-c2ccccc2)cc1 | NC(=O)c1[c]cc(-c2ccccc2)cc1 + [H] | 110.7 |
| trimethylsilyl | C[Si](C)(C)c1ccc(-c2ccccc2)cc1 | C[Si](C)(C)c1[c]cc(-c2ccccc2)cc1 + [H] | 110.9 |
| methylthio | CSc1ccc(-c2ccccc2)cc1 | CSc1[c]cc(-c2ccccc2)cc1 + [H] | 111.1 |
| dimethylamino | CN(C)c1ccc(-c2ccccc2)cc1 | CN(C)c1[c]cc(-c2ccccc2)cc1 + [H] | 111.1 |
| tert-butyl | CC(C)(C)c1ccc(-c2ccccc2)cc1 | CC(C)(C)c1[c]cc(-c2ccccc2)cc1 + [H] | 111.3 |
| acetyl | CC(=O)c1ccc(-c2ccccc2)cc1 | CC(=O)c1[c]cc(-c2ccccc2)cc1 + [H] | 111.7 |
| cyclopropyl | c1ccc(-c2ccc(C3CC3)cc2)cc1 | [c]1cc(-c2ccccc2)ccc1C1CC1 + [H] | 112.0 |
| aminomethyl | NCc1ccc(-c2ccccc2)cc1 | NCc1[c]cc(-c2ccccc2)cc1 + [H] | 112.4 |
| methyl | Cc1ccc(-c2ccccc2)cc1 ((4-methylphenyl)benzene) | Cc1[c]cc(-c2ccccc2)cc1 + [H] | 112.4 |
| isopropyl | CC(C)c1ccc(-c2ccccc2)cc1 | CC(C)c1[c]cc(-c2ccccc2)cc1 + [H] | 112.4 |
| phenyl | c1ccc(-c2ccc(-c3ccccc3)cc2)cc1 | [c]1cc(-c2ccccc2)ccc1-c1ccccc1 + [H] | 112.4 |
| ethyl | CCc1ccc(-c2ccccc2)cc1 | CCc1[c]cc(-c2ccccc2)cc1 + [H] | 112.5 |
| methoxy | COc1ccc(-c2ccccc2)cc1 ((4-methoxyphenyl)benzene) | COc1[c]cc(-c2ccccc2)cc1 + [H] | 112.5 |
| H | c1ccc(-c2ccccc2)cc1 (biphenyl) | [c]1cccc(-c2ccccc2)c1 + [H] | 112.6 |
| hydroxymethyl | OCc1ccc(-c2ccccc2)cc1 | OCc1[c]cc(-c2ccccc2)cc1 + [H] | 112.6 |
| mercapto | Sc1ccc(-c2ccccc2)cc1 | Sc1[c]cc(-c2ccccc2)cc1 + [H] | 112.8 |
| vinyl | C=Cc1ccc(-c2ccccc2)cc1 | C=Cc1[c]cc(-c2ccccc2)cc1 + [H] | 112.8 |
| amino | Nc1ccc(-c2ccccc2)cc1 ((4-aminophenyl)benzene) | Nc1[c]cc(-c2ccccc2)cc1 + [H] | 113.1 |
| dimethoxyphosphoryl | COP(=O)(OC)c1ccc(-c2ccccc2)cc1 | COP(=O)(OC)c1[c]cc(-c2ccccc2)cc1 + [H] | 113.2 |
| formyl | O=Cc1ccc(-c2ccccc2)cc1 | O=Cc1[c]cc(-c2ccccc2)cc1 + [H] | 113.3 |
| acetamido | CC(=O)Nc1ccc(-c2ccccc2)cc1 | CC(=O)Nc1[c]cc(-c2ccccc2)cc1 + [H] | 113.3 |
| azidocarbonyl | [N-]=[N+]=NC(=O)c1ccc(-c2ccccc2)cc1 | [N-]=[N+]=NC(=O)c1[c]cc(-c2ccccc2)cc1 + [H] | 113.5 |
| nitroamino | O=[N+]([O-])Nc1ccc(-c2ccccc2)cc1 | O=[N+]([O-])Nc1[c]cc(-c2ccccc2)cc1 + [H] | 113.6 |
| acetoxy | CC(=O)Oc1ccc(-c2ccccc2)cc1 | CC(=O)Oc1[c]cc(-c2ccccc2)cc1 + [H] | 113.6 |
| methoxycarbonyl | COC(=O)c1ccc(-c2ccccc2)cc1 | COC(=O)c1[c]cc(-c2ccccc2)cc1 + [H] | 113.6 |
| carboxy | O=C(O)c1ccc(-c2ccccc2)cc1 | O=C(O)c1[c]cc(-c2ccccc2)cc1 + [H] | 113.8 |
| peroxycarboxy | O=C(OO)c1ccc(-c2ccccc2)cc1 | O=C(OO)c1[c]cc(-c2ccccc2)cc1 + [H] | 113.9 |
| ethynyl | C#Cc1ccc(-c2ccccc2)cc1 | C#Cc1[c]cc(-c2ccccc2)cc1 + [H] | 113.9 |
| bromo | Brc1ccc(-c2ccccc2)cc1 | Brc1[c]cc(-c2ccccc2)cc1 + [H] | 113.9 |
| trifluoromethyl | FC(F)(F)c1ccc(-c2ccccc2)cc1 ((4-(trifluoromethyl)phenyl)benzene) | FC(F)(F)c1[c]cc(-c2ccccc2)cc1 + [H] | 114.0 |
| methylperoxy | COOc1ccc(-c2ccccc2)cc1 | COOc1[c]cc(-c2ccccc2)cc1 + [H] | 114.2 |
| methylsulfonyl | CS(=O)(=O)c1ccc(-c2ccccc2)cc1 | CS(=O)(=O)c1[c]cc(-c2ccccc2)cc1 + [H] | 114.3 |
| chloro | Clc1ccc(-c2ccccc2)cc1 ((4-chlorophenyl)benzene) | Clc1[c]cc(-c2ccccc2)cc1 + [H] | 114.4 |
| cyano | N#Cc1ccc(-c2ccccc2)cc1 ((4-cyanophenyl)benzene) | N#Cc1[c]cc(-c2ccccc2)cc1 + [H] | 114.4 |
| hydroxy | Oc1ccc(-c2ccccc2)cc1 | Oc1[c]cc(-c2ccccc2)cc1 + [H] | 114.7 |
| nitrooxy | O=[N+]([O-])Oc1ccc(-c2ccccc2)cc1 | O=[N+]([O-])Oc1[c]cc(-c2ccccc2)cc1 + [H] | 114.9 |
| phosphonooxy | O=P(O)(O)Oc1ccc(-c2ccccc2)cc1 | O=P(O)(O)Oc1[c]cc(-c2ccccc2)cc1 + [H] | 114.9 |
| fluoro | Fc1ccc(-c2ccccc2)cc1 ((4-fluorophenyl)benzene) | Fc1[c]cc(-c2ccccc2)cc1 + [H] | 115.1 |
| nitro | O=[N+]([O-])c1ccc(-c2ccccc2)cc1 ((4-nitrophenyl)benzene) | O=[N+]([O-])c1[c]cc(-c2ccccc2)cc1 + [H] | 115.5 |

| substituent | molecule | product | bond dissociation enthalpy (kcal/mol) |
| --- | --- | --- | --- |
| H | O=CCc1ccccc1 | [CH2]C=O + [c]1ccccc1 | 95.3 |
| azido | [N-]=[N+]=Nc1cccc(CC=O)c1 | [N-]=[N+]=Nc1c[c]ccc1 + [CH2]C=O | 95.4 |
| methylsulfinyl | CS(=O)c1cccc(CC=O)c1 | CS(=O)c1c[c]ccc1 + [CH2]C=O | 95.4 |
| tert-butyl | CC(C)(C)c1cccc(CC=O)c1 | CC(C)(C)c1c[c]ccc1 + [CH2]C=O | 95.4 |
| ethynyl | C#Cc1cccc(CC=O)c1 | C#Cc1c[c]ccc1 + [CH2]C=O | 95.5 |
| chloromethyl | O=CCc1cccc(CCl)c1 | [CH2]C=O + ClCc1c[c]ccc1 | 95.5 |
| oxiranyl | O=CCc1cccc(C2CO2)c1 | [CH2]C=O + [c]1cccc(C2CO2)c1 | 95.5 |
| amino | Nc1cccc(CC=O)c1 | Nc1c[c]ccc1 + [CH2]C=O | 95.6 |
| peroxycarboxy | O=CCc1cccc(C(=O)OO)c1 | [CH2]C=O + O=C(OO)c1c[c]ccc1 | 95.6 |